## Calculated enthalpies of isomers (isolated molecules, 298.15 K)

### C4H7BrN2O (±0.008 eV)

| isomer | relative enthalpy (eV) |
| --- | --- |
| C/N=C(/CBr)C(N)=O | 0.197 |
| C/N=C(\CBr)C(N)=O | 0.000 |

### C6H12O3 (±0.018 eV)

| isomer | relative enthalpy (eV) |
| --- | --- |
| COC/C=C(\O)COC | 0.928 |
| CO/C=C(\O)CCOC | 0.901 |
| COC(CC(C)=O)OC | 0.091 |
| OC/C=C(\O)CCCO | 0.000 |

### C11H9FO4 (±0.011 eV)

| isomer | relative enthalpy (eV) |
| --- | --- |
| O=C(O)/C=C\C(=O)OCc1ccc(F)cc1 | 0.120 |
| O=C(O)/C=C/C(=O)OCc1ccc(F)cc1 | 0.000 |

### C18H31N (±0.013 eV)

| isomer | relative enthalpy (eV) |
| --- | --- |
| C1CCC(C[C@H]2CC[C@@]34CCC[C@H]3CN[C@@H]4C2)CC1 | 1.422 |
| C1CCC(C[C@H]2CC[C@@]34CCC[C@H]3CN[C@H]4C2)CC1 | 0.511 |
| C1CCC(C[C@H]2CC[C@]34CCC[C@H]3CN[C@@H]4C2)CC1 | 0.000 |

### C13H14O (±0.03 eV)

| isomer | relative enthalpy (eV) |
| --- | --- |
| C(=C\[C@H]1CO1)/c1cccc(C2CC2)c1 | 2.514 |
| C=C(C)C=C=CCOc1ccccc1 | 2.416 |
| C=C(/C=C/C1CC1)Oc1ccccc1 | 2.129 |
| CC#CCC(=O)Cc1ccc(C)cc1 | 1.480 |
| C=C(C)c1cccc(/C=C/C(C)=O)c1 | 0.751 |
| c1ccc(CCCc2ccco2)cc1 | 0.502 |
| CC(=O)C1=CCC[C@H]1c1ccccc1 | 0.292 |
| CCc1cccc2ccc(OC)cc12 | 0.000 |

### C12H18BN3O4 (±0.04 eV)

| isomer | relative enthalpy (eV) |
| --- | --- |
| CC(C)(C)OB(O)c1[nH]nc2c1C[C@H](C#CNO)OC2 | 5.130 |
| CO[C@H](c1nncc2c1C[C@@H]2B(O)O)[C@@H]1NCCCO1 | 3.769 |
| N#C[C@H]1CCC[C@H]2CCN(C(=O)N(C=O)CB(O)O)[C@H]21 | 0.000 |